# Bond dissociation enthalpy by substituent, calculated (gas phase, 298.15 K, machine-learned potential, ±0.6 kcal/mol)

substituent,molecule,product,bond dissociation enthalpy (kcal/mol)
isopropyl,CC(C)C(Br)NC(=O)c1ccccc1,CC(C)C([NH])Br + O=[C]c1ccccc1,95.4
mercapto,O=C(NC(S)Br)c1ccccc1,O=[C]c1ccccc1 + [NH]C(S)Br,93.7
hydroxymethyl,O=C(NC(Br)CO)c1ccccc1,O=[C]c1ccccc1 + [NH]C(Br)CO,97.2
carboxy,O=C(NC(Br)C(=O)O)c1ccccc1,O=[C]c1ccccc1 + [NH]C(Br)C(=O)O,96.7
fluoro,O=C(NC(F)Br)c1ccccc1,O=[C]c1ccccc1 + [NH]C(F)Br,93.8
methoxycarbonyl,COC(=O)C(Br)NC(=O)c1ccccc1,COC(=O)C([NH])Br + O=[C]c1ccccc1,96.9
cyano,N#CC(Br)NC(=O)c1ccccc1,N#CC([NH])Br + O=[C]c1ccccc1,96.7
methylthio,CSC(Br)NC(=O)c1ccccc1,CSC([NH])Br + O=[C]c1ccccc1,94.3
carbamoyl,NC(=O)C(Br)NC(=O)c1ccccc1,[NH]C(Br)C(N)=O + O=[C]c1ccccc1,97.1
phenyl,O=C(NC(Br)c1ccccc1)c1ccccc1,O=[C]c1ccccc1 + [NH]C(Br)c1ccccc1,94.8
methylsulfonyl,CS(=O)(=O)C(Br)NC(=O)c1ccccc1,CS(=O)(=O)C([NH])Br + O=[C]c1ccccc1,96.5
ethynyl,C#CC(Br)NC(=O)c1ccccc1,C#CC([NH])Br + O=[C]c1ccccc1,96.0

substituent,molecule,product,bond dissociation enthalpy (kcal/mol)
ethynyl,C#CCC(=N)S,C#C[CH2] + N=[C]S,75.0
H,CC(=N)S,[CH3] + N=[C]S,87.3
oxiranyl,N=C(S)CC1CO1,N=[C]S + [CH2]C1CO1,85.3
carbamoyl,N=C(S)CC(N)=O,N=[C]S + [CH2]C(N)=O,84.1
2-hydroxyethyl,N=C(S)CCCO,N=[C]S + [CH2]CCO,89.0
aminomethyl,N=C(S)CCN,N=[C]S + [CH2]CN,87.9

substituent,molecule,product,bond dissociation enthalpy (kcal/mol)
acetamido,CC(=O)Nc1ccc2c(Cl)c[nH]c2c1,CC(=O)Nc1[c]cc2c(Cl)c[nH]c2c1 + [H],113.4
cyclopropyl,Clc1c[nH]c2cc(C3CC3)ccc12,Clc1c[nH]c2cc(C3CC3)[c]cc12 + [H],112.5
ethyl,CCc1ccc2c(Cl)c[nH]c2c1,CCc1[c]cc2c(Cl)c[nH]c2c1 + [H],113.0
acetoxy,CC(=O)Oc1ccc2c(Cl)c[nH]c2c1,CC(=O)Oc1[c]cc2c(Cl)c[nH]c2c1 + [H],115.2
aminomethyl,NCc1ccc2c(Cl)c[nH]c2c1,NCc1[c]cc2c(Cl)c[nH]c2c1 + [H],113.0
formyl,O=Cc1ccc2c(Cl)c[nH]c2c1,O=Cc1[c]cc2c(Cl)c[nH]c2c1 + [H],113.9
cyano,N#Cc1ccc2c(Cl)c[nH]c2c1,N#Cc1[c]cc2c(Cl)c[nH]c2c1 + [H],115.0
carbamoyl,NC(=O)c1ccc2c(Cl)c[nH]c2c1,NC(=O)c1[c]cc2c(Cl)c[nH]c2c1 + [H],111.3
tert-butyl,CC(C)(C)c1ccc2c(Cl)c[nH]c2c1,CC(C)(C)c1[c]cc2c(Cl)c[nH]c2c1 + [H],111.8
benzyl,Clc1c[nH]c2cc(Cc3ccccc3)ccc12,Clc1c[nH]c2cc(Cc3ccccc3)[c]cc12 + [H],113.1
methylsulfonyl,CS(=O)(=O)c1ccc2c(Cl)c[nH]c2c1,CS(=O)(=O)c1[c]cc2c(Cl)c[nH]c2c1 + [H],114.8
vinyl,C=Cc1ccc2c(Cl)c[nH]c2c1,C=Cc1[c]cc2c(Cl)c[nH]c2c1 + [H],112.7